## Proton affinities (computed, gas phase, 298.15 K, from a machine-learned potential, ±1.9 kJ/mol)

### NC1CC([N+](=O)[O-])CO1

| ion formed | atom | proton affinity (kJ/mol) |
| --- | --- | --- |
| [NH3+]C1CC([N+](=O)[O-])CO1 | N | 908 |

### NC1CCOC1

| ion formed | atom | proton affinity (kJ/mol) |
| --- | --- | --- |
| [NH3+]C1CCOC1 | N | 919 |
| NC1CC[OH+]C1 | O | 854 |